Reaction energies, computed (isolated molecules, 298.15 K, ±0.6 kcal/mol):

reaction: type | ΔH (kcal/mol)
C=CCCCCCCN + hydrogen chloride, Cl -> NCCCCCCCCCl: addition of hydrogen chloride to the C=C bond | -14.8
C=CCCCCCCN + water, O -> NCCCCCCCCO: addition of water to the C=C bond | -7.6
C=CCCCCCCN + water, O -> CC(O)CCCCCCN: addition of water to the C=C bond | -12.1
C=CCCCCCCN + hydrogen chloride, Cl -> CC(Cl)CCCCCCN: addition of hydrogen chloride to the C=C bond | -18.5
C=CCCCCCCN + methane, C -> C=CCCCCC + ethylamine, CCN: exchange of groups with methane | 2.4
C=CCCCCCCN + bromine, BrBr -> NCCCCCCC(Br)CBr: addition of bromine to the C=C bond | -30.2
C=CCCCCCCN + hydrogen bromide, Br -> CC(Br)CCCCCCN: addition of hydrogen bromide to the C=C bond | -19.6
C=CCCCCCCN + 1,3-butadiene, C=CC=C -> NCCCCCCC1CC=CCC1: Diels-Alder reaction with 1,3-butadiene | -39.0
CON1CCOC(OC(C)=O)C1 + water, O -> acetic acid, CC(=O)O + CON1CCOC(O)C1: hydrolysis of the C(=O)-O bond | 0.3
CON1CCOC(OC(C)=O)C1 + chlorine, ClCl -> CON1CCOC(OC(C)=O)C1Cl + hydrogen chloride, Cl: chlorination of a saturated carbon | -30.5
CON1CCOC(OC(C)=O)C1 + methane, C -> ethane, CC + CON1CCOC(OC=O)C1: exchange of groups with methane | 10.2
CON1CCOC(OC(C)=O)C1 + chlorine, ClCl -> CON1CC(Cl)OC(OC(C)=O)C1 + hydrogen chloride, Cl: chlorination of a saturated carbon | -30.2
N#Cc1cscc1O + chlorine, ClCl -> N#Cc1c(O)csc1Cl + hydrogen chloride, Cl: chlorination of the aromatic ring | -25.5
N#Cc1cscc1O + nitric acid, O[N+](=O)[O-] -> N#Cc1csc([N+](=O)[O-])c1O + water, O: nitration of the aromatic ring with nitric acid | -30.2
N#Cc1cscc1O + methane, C -> hydrogen cyanide, C#N + Cc1cscc1O: exchange of groups with methane | 7.0
N#Cc1cscc1O + water, O -> NC(=O)c1cscc1O: addition of water to the C≡N bond | -25.2
N#Cc1cscc1O + nitric acid, O[N+](=O)[O-] -> N#Cc1c(O)csc1[N+](=O)[O-] + water, O: nitration of the aromatic ring with nitric acid | -23.0
N#Cc1cscc1O + chlorine, ClCl -> N#Cc1csc(Cl)c1O + hydrogen chloride, Cl: chlorination of the aromatic ring | -25.6
ONc1ccccc1Cl + nitric acid, O[N+](=O)[O-] -> O=[N+]([O-])c1ccc(Cl)c(NO)c1 + water, O: nitration of the aromatic ring with nitric acid | -29.9
ONc1ccccc1Cl + chlorine, ClCl -> ONc1c(Cl)cccc1Cl + hydrogen chloride, Cl: chlorination of the aromatic ring | -26.2
ONc1ccccc1Cl + chlorine, ClCl -> ONc1cccc(Cl)c1Cl + hydrogen chloride, Cl: chlorination of the aromatic ring | -27.2
ONc1ccccc1Cl + nitric acid, O[N+](=O)[O-] -> O=[N+]([O-])c1ccc(NO)c(Cl)c1 + water, O: nitration of the aromatic ring with nitric acid | -30.4
C[Si](C)(C)OC=C[SiH3] + water, O -> C[Si](C)(C)OC(O)C[SiH3]: addition of water to the C=C bond | -14.0
C[Si](C)(C)OC=C[SiH3] + 1,3-butadiene, C=CC=C -> C[Si](C)(C)OC1CC=CCC1[SiH3]: Diels-Alder reaction with 1,3-butadiene | -35.5
C[Si](C)(C)OC=C[SiH3] + chlorine, ClCl -> C[Si](C)(CCl)OC=C[SiH3] + hydrogen chloride, Cl: chlorination of a saturated carbon | -24.9
C[Si](C)(C)OC=C[SiH3] + hydrogen, [H][H] -> C[Si](C)(C)OCC[SiH3]: hydrogenation of the C=C bond | -23.2
C[Si](C)(C)OC=C[SiH3] + hydrogen bromide, Br -> C[Si](C)(C)OCC([SiH3])Br: addition of hydrogen bromide to the C=C bond | -10.2
C[Si](C)(C)OC=C[SiH3] + hydrogen chloride, Cl -> C[Si](C)(C)OCC([SiH3])Cl: addition of hydrogen chloride to the C=C bond | -7.2
C[Si](C)(C)OC=C[SiH3] + hydrogen bromide, Br -> C[Si](C)(C)OC(Br)C[SiH3]: addition of hydrogen bromide to the C=C bond | -16.2
C[Si](C)(C)OC=C[SiH3] + bromine, BrBr -> C[Si](C)(C)OC(Br)C([SiH3])Br: addition of bromine to the C=C bond | -25.9
CN(C)C1CN(CO)CCO1 + chlorine, ClCl -> CN(CCl)C1CN(CO)CCO1 + hydrogen chloride, Cl: chlorination of a saturated carbon | -33.3
CN(C)C1CN(CO)CCO1 -> CN(C)C1CN(C=O)CCO1 + hydrogen, [H][H]: loss of hydrogen from the alcohol | 1.7
CN(C)C1CN(CO)CCO1 + chlorine, ClCl -> CN(C)C1CN(C(O)Cl)CCO1 + hydrogen chloride, Cl: chlorination of a saturated carbon | -36.7